**Conformers, computed (isolated molecules, atoms numbered as in the SMILES, hydrogens last, ±0.1 kcal/mol)**

**CC(C)(C)CCc1cccc(C=O)c1**

conformer: shape | relative energy (kcal/mol)
1: C1-C2-C5-C6 -61°; C2-C5-C6-C7 -180°; C5-C6-C7-C8 89°; C10-C11-C12-O13 -180° | 0.00
2: C1-C2-C5-C6 -179°; C2-C5-C6-C7 -177°; C5-C6-C7-C8 -90°; C10-C11-C12-O13 0° | 0.14
3: C1-C2-C5-C6 53°; C2-C5-C6-C7 70°; C5-C6-C7-C8 -122°; C10-C11-C12-O13 179° | 1.31
4: C1-C2-C5-C6 -58°; C2-C5-C6-C7 -172°; C5-C6-C7-C8 -28°; C10-C11-C12-O13 180° | 1.33

**C#CCC(=O)C[C@H](O)c1ccc(C)cc1**

1: C2-C3-C4-O5 -130°; C3-C4-C6-C7 -176°; C4-C6-C7-O8 -61°; C6-C7-O8-H22 63°; C6-C7-C9-C10 -76°; hydrogen bond O8-H···O5 2.09 Å | 0.00
2: C2-C3-C4-O5 148°; C3-C4-C6-C7 -167°; C4-C6-C7-O8 -62°; C6-C7-O8-H22 62°; C6-C7-C9-C10 -84°; hydrogen bond O8-H···O5 2.07 Å | 0.03
3: C2-C3-C4-O5 -133°; C3-C4-C6-C7 111°; C4-C6-C7-O8 67°; C6-C7-O8-H22 -37°; C6-C7-C9-C10 -69°; hydrogen bond O8-H···O5 2.02 Å | 0.20
4: C2-C3-C4-O5 -132°; C3-C4-C6-C7 111°; C4-C6-C7-O8 67°; C6-C7-O8-H22 -37°; C6-C7-C9-C10 -70°; hydrogen bond O8-H···O5 2.02 Å | 0.23
5: C2-C3-C4-O5 -135°; C3-C4-C6-C7 111°; C4-C6-C7-O8 66°; C6-C7-O8-H22 -36°; C6-C7-C9-C10 108°; hydrogen bond O8-H···O5 2.02 Å | 0.27

**CS(=O)(=O)N1CCC(Br)CC1**

1: C1-S2-N5-C6 70°; S2 on N5 equatorial; Br9 on C8 axial | 0.00
2: C1-S2-N5-C6 70°; S2 on N5 equatorial; Br9 on C8 equatorial | 0.82
3: C1-S2-N5-C6 -142°; S2 on N5 equatorial; Br9 on C8 equatorial | 2.06
4: C1-S2-N5-C6 143°; S2 on N5 equatorial; Br9 on C8 axial | 2.25
5: C1-S2-N5-C6 -75° | 6.79

**NCCNC(=O)[C@H](CCl)c1ccccc1**

1: H16-N1-C2-C3 -74°; N1-C2-C3-N4 -56°; C2-C3-N4-C5 -141°; C3-N4-C5-O6 -2°; N4-C5-C7-C8 -138° | 0.00
2: H16-N1-C2-C3 -170°; N1-C2-C3-N4 55°; C2-C3-N4-C5 153°; C3-N4-C5-O6 -2°; N4-C5-C7-C8 -138° | 0.05
3: H16-N1-C2-C3 -75°; N1-C2-C3-N4 -57°; C2-C3-N4-C5 -123°; C3-N4-C5-O6 -7°; N4-C5-C7-C8 -133° | 0.06
4: H16-N1-C2-C3 72°; N1-C2-C3-N4 55°; C2-C3-N4-C5 161°; C3-N4-C5-O6 -4°; N4-C5-C7-C8 -135° | 0.07
5: H16-N1-C2-C3 57°; N1-C2-C3-N4 60°; C2-C3-N4-C5 79°; C3-N4-C5-O6 3°; N4-C5-C7-C8 -143° | 1.60